Vibrations of Cc1nc(Cl)c[nH]1, C4H5ClN2, computed (isolated molecules, harmonic)

Harmonic vibrations (cm^-1): 41, 183, 237, 300, 406, 473, 517, 643, 697, 704, 737, 973, 978, 1042, 1069, 1106, 1218, 1261, 1368, 1421, 1448, 1495, 1513, 1554, 1599, 3048, 3112, 3164, 3297, 3675
Zero-point energy: 235 kJ/mol
Entropy at 298.15 K (vibrations below 60 cm^-1 counted as 60): 343.7 J/(mol K)
Rotational constants (GHz): 6.552, 1.362, 1.136